Calculated positions (Å), a relaxed molecule. Atoms in the order of the SMILES, hydrogens last

atom x y z
C1 -0.572 2.481 -0.589
C2 -0.553 1.199 -0.184
C3 0.369 0.255 -0.816
C4 0.498 -1.042 -0.511
C5 1.452 -1.963 -1.200
N6 0.728 -3.127 -1.711
C7 -1.426 0.740 0.951
C8 -0.659 0.708 2.271
O9 -0.230 1.998 2.664
H10 0.082 2.827 -1.378
H11 -1.253 3.197 -0.149
H12 0.996 0.667 -1.602
H13 -0.117 -1.497 0.257
H14 2.183 -2.331 -0.476
H15 2.004 -1.406 -1.965
H16 1.371 -3.796 -2.113
H17 0.096 -2.843 -2.448
H18 -2.267 1.424 1.062
H19 -1.829 -0.253 0.746
H20 -1.311 0.354 3.067
H21 0.192 0.025 2.198
H22 0.246 2.381 1.922

Bonds of each atom but hydrogen, with their lengths:
C1: C2 1.345, H10 1.082, H11 1.082
C2: C1 1.345, C3 1.463, C7 1.504
C3: C2 1.463, C4 1.339, H12 1.087
C4: C3 1.339, C5 1.494, H13 1.084
C5: C4 1.494, N6 1.463, H14 1.093, H15 1.096
N6: C5 1.463, H16 1.011, H17 1.012
C7: C2 1.504, C8 1.527, H18 1.090, H19 1.091
C8: C7 1.527, O9 1.415, H20 1.088, H21 1.094
O9: C8 1.415, H22 0.961

Double bonds: C1=C2, C3=C4

SMILES: C=C(/C=C/CN)CCO